Tautomers (computed, isolated molecules, 298.15 K, from a machine-learned potential, ±1.6 kJ/mol)

tautomer A: tautomer B; ΔH (A to B) (kJ/mol); ΔG (A to B) (kJ/mol)
C=C(O)OCC=NCSC: CSCN=CCOC(C)=O; -106.3; -111.5
CSC1=CCON1: CSC1=NOCC1; -77.0; -74.6